Enthalpies of homolysis of C#CCCC(O)Oc1ccccc1 (computed, gas phase, 298.15 K, machine-learned potential, ±0.02 eV)

| bond | radicals formed | enthalpy of homolysis (eV) |
| --- | --- | --- |
| C-C | [C]#C + [CH2]CC(O)Oc1ccccc1 | 5.441 |
| C-C | C#C[CH2] + [CH2]C(O)Oc1ccccc1 | 3.505 |
| C-C | C#CC[CH2] + O[CH]Oc1ccccc1 | 3.958 |
| C-O | C#CCC[CH]Oc1ccccc1 + hydroxyl radical, [OH] | 4.328 |
| C-O | C#CCC[CH]O + phenoxy radical, [O]c1ccccc1 | 3.065 |
| C-O | C#CCCC([O])O + phenyl radical, [c]1ccccc1 | 4.370 |
| C-H | [C]#CCCC(O)Oc1ccccc1 + hydrogen atom, [H] | 5.789 |
| C-H | C#C[CH]CC(O)Oc1ccccc1 + hydrogen atom, [H] | 3.869 |
| C-H | C#CC[CH]C(O)Oc1ccccc1 + hydrogen atom, [H] | 4.418 |
| C-H | C#CCC[C](O)Oc1ccccc1 + hydrogen atom, [H] | 4.181 |
| O-H | C#CCCC([O])Oc1ccccc1 + hydrogen atom, [H] | 4.614 |
| C-H | C#CCCC(O)Oc1[c]cccc1 + hydrogen atom, [H] | 4.882 |
| C-H | C#CCCC(O)Oc1c[c]ccc1 + hydrogen atom, [H] | 4.873 |
| C-H | C#CCCC(O)Oc1cc[c]cc1 + hydrogen atom, [H] | 4.924 |